**Conformers of O=P(O)(O)CCCCF, calculated (gas phase, atoms numbered as in the SMILES, hydrogens last, ±0.4 kJ/mol)**

conformer  shape                                                                                         energy above the lowest (kJ/mol)
1          O1-P2-O3-H10 49°; O1-P2-O4-H11 25°; O1-P2-C5-C6 -90°; P2-C5-C6-C7 74°; C5-C6-C7-C8 -66°       0.0
2          O1-P2-O3-H10 -22°; O1-P2-O4-H11 5°; O1-P2-C5-C6 -57°; P2-C5-C6-C7 71°; C5-C6-C7-C8 180°       2.5
3          O1-P2-O3-H10 16°; O1-P2-O4-H11 -10°; O1-P2-C5-C6 -57°; P2-C5-C6-C7 178°; C5-C6-C7-C8 180°     3.5
4          O1-P2-O3-H10 18°; O1-P2-O4-H11 -6°; O1-P2-C5-C6 -62°; P2-C5-C6-C7 69°; C5-C6-C7-C8 -179°      4.1
5          O1-P2-O3-H10 16°; O1-P2-O4-H11 -13°; O1-P2-C5-C6 -180°; P2-C5-C6-C7 -179°; C5-C6-C7-C8 -179°  4.8